Geometry and vibrations of O=C(O)[C@@H](O)CC(F)F, C4H6F2O3, calculated (isolated molecules, Å, at the energy minimum):

15
O=C(O)[C@@H](O)CC(F)F C4H6F2O3
H 2.762 0.873 1.587
H 0.014 1.537 -0.467
H -2.166 -0.510 -1.098
C -1.561 0.376 -1.273
H -0.017 -2.032 1.152
C 1.382 -0.281 1.093
F -2.389 1.445 -1.403
O 1.485 -0.972 2.073
F -0.921 0.220 -2.465
H 0.926 -0.714 -0.925
C -0.555 0.652 -0.188
O -0.381 -1.686 0.327
O 2.146 0.789 0.848
C 0.369 -0.544 0.002
H -1.096 0.848 0.737

Frequencies (harmonic, cm-1): 48, 65, 101, 132, 225, 313, 340, 394, 441, 478, 537, 566, 598, 660, 740, 859, 943, 987, 1112, 1121, 1151, 1155, 1204, 1256, 1278, 1315, 1361, 1384, 1414, 1437, 1476, 1481, 1813, 3039, 3072, 3127, 3142, 3749, 3770
Zero-point energy: 289 kJ/mol
Entropy at 298.15 K (vibrations below 60 cm^-1 counted as 60): 398.6 J/(mol K)
Rotational constants (GHz): 3.163, 0.839, 0.771